**Calculated bonds broken and formed (gas phase, 298.15 K, bond dissociation enthalpies in kJ/mol, from a machine-learned potential, ±3 kJ/mol)**

NC(=O)CNS(=O)(=O)c1cccc(C(=O)O)c1 + C -> COC(=O)c1cccc(S(=O)(=O)NCC(N)=O)c1 + [H][H]; broken O-H in NC(=O)CNS(=O)(=O)c1cccc(C(=O)O)c1 455.9, C-H in C 438.0; formed O-C in COC(=O)c1cccc(S(=O)(=O)NCC(N)=O)c1 371.4, H-H in [H][H] 435.4; ΔH 893.9 - 806.8 = 87.1 kJ/mol

NC(=O)c1cccc(S(=O)(=O)NCC(=O)O)c1 + OO -> NC(=O)O + O=C(O)CNS(=O)(=O)c1cccc(O)c1; broken C-C in NC(=O)c1cccc(S(=O)(=O)NCC(=O)O)c1 425.7, O-O in OO 209.5; formed C-O in NC(=O)O 457.1, C-O in O=C(O)CNS(=O)(=O)c1cccc(O)c1 469.5; ΔH 635.2 - 926.6 = -291.4 kJ/mol

NC(=O)c1cccc(S(=O)(=O)NCC(F)(F)F)c1 + Cl -> NC(=O)c1cc(S(=O)(=O)NCC(F)(F)F)ccc1Cl + [H][H]; broken C-H in NC(=O)c1cccc(S(=O)(=O)NCC(F)(F)F)c1 468.0, Cl-H in Cl 431.1; formed C-Cl in NC(=O)c1cc(S(=O)(=O)NCC(F)(F)F)ccc1Cl 387.0, H-H in [H][H] 435.4; ΔH 899.1 - 822.4 = 76.7 kJ/mol